## Geometry, computed (gas phase, Å, at the energy minimum)

### O=C(NC[N+](=O)[O-])[C@H](CCl)C1CC1, C7H11ClN2O3

24
C7H11ClN2O3
H -1.616 -1.731 2.356
C -0.360 0.127 1.104
C 0.954 -0.245 -1.985
C -0.204 2.522 0.469
H 0.531 -0.884 -2.746
C 1.120 1.213 -2.310
H -0.058 2.718 1.525
C 0.252 1.115 0.118
C 0.060 0.785 -1.339
H -0.960 0.838 -1.692
H 1.326 1.081 0.337
Cl -1.949 2.737 0.144
H 1.988 1.716 -1.909
N -0.871 -1.027 0.566
H 0.805 1.554 -3.284
H 0.321 3.255 -0.135
O 1.117 -2.608 1.345
O -0.379 0.343 2.297
C -1.190 -2.093 1.427
H -0.641 -1.226 -0.392
H 1.707 -0.710 -1.365
N 0.046 -2.887 1.850
H -1.838 -2.824 0.957
O -0.160 -3.769 2.663

Rotational constants (GHz): 1.081, 0.417, 0.337

### COC(=O)/C=C/[C@H](O)CCO, C7H12O4

23
C7H12O4
H 5.124 0.848 0.047
C 1.214 0.191 0.441
H 4.960 -0.842 -0.450
O -3.883 -0.510 0.781
H -4.817 -0.336 0.904
H -1.804 -0.334 -1.801
C 2.586 0.218 -0.104
C -3.545 -0.297 -0.591
H -1.643 1.532 -0.097
O 2.895 0.523 -1.231
H -1.755 -1.480 -0.461
C 4.837 -0.147 0.376
H -3.835 0.712 -0.896
H 0.389 0.817 -1.365
C -2.049 -0.468 -0.746
O 3.481 -0.149 0.830
H 5.431 -0.455 1.229
O -1.307 0.229 1.471
H -4.072 -1.014 -1.223
C -1.241 0.524 0.093
H -2.226 0.013 1.663
H 1.073 -0.101 1.470
C 0.188 0.526 -0.340

Rotational constants (GHz): 3.721, 0.370, 0.349

### COC(=O)/C=C\[C@H](O)CCO, C7H12O4

23
C7H12O4
C 0.139 0.866 0.482
H -1.372 0.181 -0.486
O -0.854 -1.642 -0.621
C 1.307 -0.728 -1.132
H -0.560 -4.233 -0.705
H 1.424 2.014 1.731
H -0.197 3.460 2.744
H 2.163 -0.951 -1.752
O -1.709 3.186 1.446
C 0.255 -1.759 -1.102
H -1.934 2.546 0.761
C 0.497 2.168 1.173
C 1.251 0.417 -0.440
H -1.189 -3.621 -2.244
C -0.587 2.657 2.121
H 0.188 -4.760 -2.239
C -0.295 -3.942 -1.718
H 0.685 2.937 0.420
H -0.016 0.090 1.241
O -1.078 1.065 -0.229
H -0.883 1.837 2.787
O 0.671 -2.883 -1.693
H 2.089 1.097 -0.545

Rotational constants (GHz): 3.068, 0.457, 0.418

### COC(=O)c1ccnc(C2CC2)n1, C9H10N2O2

23
C9H10N2O2
C 0.361 0.666 2.929
H -0.397 -0.033 2.611
H 1.369 -1.533 -2.672
O -2.113 -0.382 -1.109
H -3.556 -1.712 -1.785
H -4.113 -0.159 -1.097
H 2.459 1.108 2.318
C 2.588 -0.728 -1.065
H 3.545 -1.005 -1.488
C 0.240 -0.613 -1.089
H 0.721 2.851 2.779
C 1.438 0.247 0.634
H -3.397 -0.224 -2.733
C 0.408 1.979 2.226
O -1.155 -1.530 -2.784
C 1.404 -1.022 -1.724
C -1.075 -0.898 -1.759
C 1.465 0.941 1.934
C -3.378 -0.641 -1.730
H -0.319 2.142 1.446
H 0.644 0.626 3.969
N 0.242 0.017 0.081
N 2.621 -0.098 0.108

Rotational constants (GHz): 1.256, 0.580, 0.410

### CS[C@]12CCC[C@H]1[C@@H](/N=N/C1CC1)OC2, C11H18N2OS

33
C11H18N2OS
H 2.046 1.264 2.304
H 0.135 0.308 -2.671
H -1.404 1.492 0.338
C 2.415 -0.608 -0.386
H -4.396 -2.938 1.619
C -2.680 -2.011 0.578
S 3.093 1.992 -0.159
H 1.954 -1.439 0.153
N -1.006 -0.540 0.694
H -1.963 -2.725 0.960
C 1.413 0.675 1.646
C 1.851 0.705 0.177
C 0.522 0.919 -0.602
C 2.253 3.464 0.445
H -4.655 -1.198 1.118
N -2.207 -0.675 0.406
C -3.705 -2.450 -0.436
C -0.546 0.841 0.499
H 2.003 3.375 1.500
C -4.131 -2.127 0.959
H 3.496 -0.686 -0.272
H -3.943 -1.737 -1.209
H 0.486 1.929 -1.007
H 1.373 -0.355 2.008
H -0.153 -0.952 -1.482
H -3.671 -3.484 -0.741
H 2.020 -1.599 -2.303
O 0.106 1.251 1.676
H 2.952 4.287 0.312
H 1.350 3.675 -0.124
C 0.500 -0.119 -1.738
H 2.547 0.080 -2.424
C 1.945 -0.617 -1.839

Rotational constants (GHz): 1.212, 0.293, 0.262

### CS[C@]12CCC[C@@H]1[C@H](/N=N/C1CC1)OC2, C11H18N2OS

33
C11H18N2OS
H -2.119 -0.218 -3.132
C -2.303 0.127 -2.112
H -1.210 -1.137 0.562
H 0.868 -2.479 2.932
H 1.933 -0.809 -1.246
C 1.771 -0.513 2.512
C 1.310 -1.622 3.418
C -1.204 -1.435 -0.484
H 3.338 -0.935 4.014
H -0.972 -2.496 -0.537
N 1.344 0.241 0.457
H 0.018 1.071 -3.398
C 1.155 -0.100 -0.960
H -0.025 2.521 -2.375
C -0.306 2.954 0.179
C -2.564 -1.087 -1.168
H -0.412 3.712 -0.592
H -0.561 3.400 1.139
H -0.147 -1.045 -2.275
H 0.708 2.568 0.219
H -2.954 -1.932 -1.732
H 3.310 -2.087 2.595
S -1.505 1.623 -0.024
N 1.615 -0.776 1.117
C 2.772 -1.388 3.215
C -1.012 0.719 -1.549
H -3.310 -0.830 -0.418
O 1.291 1.077 -1.748
C -0.243 -0.580 -1.285
H -3.132 0.830 -2.128
C 0.037 1.437 -2.367
H 1.644 0.518 2.815
H 0.865 -1.330 4.355

Rotational constants (GHz): 0.867, 0.375, 0.349